Computed forces (±0.009 eV/Å), one bond to hydrogen stretched or pressed. Atoms in the order of the SMILES, hydrogens last

| molecule | bond | relaxed length (Å) | length (Å) | force on H, away from its neighbour (eV/Å) | energy above the relaxed shape (eV) |
| --- | --- | --- | --- | --- | --- |
| C[C@@H](CCC(C)(C)C)P(=O)(O)O | C8–H28 | 1.09 | 0.96 | 6.34 | 0.36 |
| C=C[C@@H]1CN([N+](=O)[O-])CCO1 | C10–H21 | 1.09 | 1.43 | -4.21 | 0.95 |
| CN(/C=C/F)Cc1ccco1 | C6–H18 | 1.09 | 1.00 | 3.67 | 0.15 |